Isomers, calculated (isolated molecules, 298.15 K)

C11H11ClO2 (±1 kJ/mol)

isomer: enthalpy above the lowest of these (kJ/mol)
- C=C(CO/C=C/Cl)Oc1ccccc1: 0
- C=C(CO/C=C\Cl)Oc1ccccc1: 2

C8H17NO (±0.8 kJ/mol)

- CCCN(C)/C=C/COC: 0
- CCCN(C)/C=C\COC: 19

C15H22F3N3Si (±1.3 kJ/mol)

- CC[Si](C)(C)c1ccc(F)c(C(F)F)c1/C=N/C1CNNC1: 0
- CC[Si](C)(C)c1ccc(F)c(C(F)F)c1/C=N\C1CNNC1: 16

C11H13N3S2 (±3 kJ/mol)

- c1nc2cc(C[C@H]3CCSCS3)ncc2[nH]1: 0
- Cc1nsc(SCc2ccc(CN)cc2)n1: 11
- Nc1nc(SCCCc2ccccn2)cs1: 18
- CSc1cc(C)cc(CSc2cnn[nH]2)c1: 109
- c1nnc2sncc2c1CC1CCSCC1: 114
- C(=N\c1ccncn1)/[C@H]1SC[C@H]2CC[C@H]2S1: 161
- C#C[C@H]1SC[C@]2(C#C)C[C@@]3(NN)NC[C@@]23S1: 613

C13H8F4 (±3 kJ/mol)

- Fc1ccc(-c2ccc(C(F)(F)F)cc2)cc1: 0
- Fc1ccc(-c2cccc(C(F)(F)F)c2)cc1: 0

C9H16BrN3O3Si (±1.1 kJ/mol)

- C[Si@](CBr)(c1conc1C(N)=O)[C@@H](N)CCO: 0
- C[Si@](CBr)(c1conc1C(N)=O)[C@H](N)CCO: 1

C6H8BrN (±0.8 kJ/mol)

- C=CC/C=C/C=N/Br: 0
- C=CC/C=C/C=N\Br: 3
- C=CC/C=C\C=N\Br: 8
- C=CC/C=C\C=N/Br: 11

C4H6O3S (±0.8 kJ/mol)

- O=C(/C=C(\O)S)CO: 0
- O=C(/C=C(/O)S)CO: 25